**Computed conformers (isolated molecules, atoms numbered as in the SMILES, hydrogens last, machine-learned potential, ±0.4 kJ/mol)**

OCc1cccnc1C1CCC1

conformer,shape,ΔE (kJ/mol)
1,H13-O1-C2-C3 -174°; O1-C2-C3-C4 10°; N7-C8-C9-C10 114°,0.0
2,H13-O1-C2-C3 -56°; O1-C2-C3-C4 -92°; N7-C8-C9-C10 96°,0.5
3,H13-O1-C2-C3 52°; O1-C2-C3-C4 -106°; N7-C8-C9-C10 4°,1.0
4,H13-O1-C2-C3 180°; O1-C2-C3-C4 3°; N7-C8-C9-C10 4°,1.5
5,H13-O1-C2-C3 -175°; O1-C2-C3-C4 -100°; N7-C8-C9-C10 5°,5.2

CC(=O)O[C@H]1C[C@H](Cc2ccccc2)C(=O)O1

conformer,shape,ΔE (kJ/mol)
1,C1-C2-O4-C5 178°; C2-O4-C5-C6 85°; C6-C7-C8-C9 -50°; C7-C8-C9-C10 97°,0.0
2,C1-C2-O4-C5 174°; C2-O4-C5-C6 162°; C6-C7-C8-C9 64°; C7-C8-C9-C10 -101°,0.5
3,C1-C2-O4-C5 178°; C2-O4-C5-C6 85°; C6-C7-C8-C9 66°; C7-C8-C9-C10 -100°,1.8
4,C1-C2-O4-C5 177°; C2-O4-C5-C6 162°; C6-C7-C8-C9 -50°; C7-C8-C9-C10 -79°,2.8
5,C1-C2-O4-C5 176°; C2-O4-C5-C6 78°; C6-C7-C8-C9 -52°; C7-C8-C9-C10 -81°,5.0

CS[C@]1(Cl)OC[C@]1(CCS[C@H]1NC[C@H]2C[C@@H](C)C[C@H]21)NC(C)=O

conformer,shape,ΔE (kJ/mol)
1,C1-S2-C3-Cl4 162°; C6-C7-C8-C9 -77°; C7-C8-C9-S10 167°; C8-C9-S10-C11 -91°; C9-S10-C11-N12 65°,0.0
2,C1-S2-C3-Cl4 73°; C6-C7-C8-C9 168°; C7-C8-C9-S10 -174°; C8-C9-S10-C11 82°; C9-S10-C11-N12 70°,2.9
3,C1-S2-C3-Cl4 -54°; C6-C7-C8-C9 11°; C7-C8-C9-S10 175°; C8-C9-S10-C11 -73°; C9-S10-C11-N12 81°,5.7
4,C1-S2-C3-Cl4 63°; C6-C7-C8-C9 -79°; C7-C8-C9-S10 -171°; C8-C9-S10-C11 76°; C9-S10-C11-N12 62°,6.1
5,C1-S2-C3-Cl4 72°; C6-C7-C8-C9 166°; C7-C8-C9-S10 171°; C8-C9-S10-C11 59°; C9-S10-C11-N12 59°,6.4

CS[C@]1(Cl)OC[C@]1(CCS[C@H]1NC[C@@H]2C[C@H](C)C[C@@H]21)NC(C)=O

conformer,shape,ΔE (kJ/mol)
1,C1-S2-C3-Cl4 63°; C6-C7-C8-C9 -80°; C7-C8-C9-S10 179°; C8-C9-S10-C11 68°; C9-S10-C11-N12 52°; hydrogen bond N12-H···O23 2.11 Å,0.0
2,C1-S2-C3-Cl4 162°; C6-C7-C8-C9 28°; C7-C8-C9-S10 172°; C8-C9-S10-C11 -71°; C9-S10-C11-N12 79°,2.4
3,C1-S2-C3-Cl4 -37°; C6-C7-C8-C9 -160°; C7-C8-C9-S10 -63°; C8-C9-S10-C11 -93°; C9-S10-C11-N12 82°,4.3
4,C1-S2-C3-Cl4 73°; C6-C7-C8-C9 167°; C7-C8-C9-S10 -179°; C8-C9-S10-C11 -68°; C9-S10-C11-N12 79°,4.7
5,C1-S2-C3-Cl4 59°; C6-C7-C8-C9 32°; C7-C8-C9-S10 176°; C8-C9-S10-C11 -82°; C9-S10-C11-N12 176°,7.0

CS[C@]1(Cl)OC[C@@]1(CCS[C@H]1NC[C@H]2C[C@@H](C)C[C@@H]21)NC(C)=O

conformer,shape,ΔE (kJ/mol)
1,C1-S2-C3-Cl4 66°; C6-C7-C8-C9 -168°; C7-C8-C9-S10 -71°; C8-C9-S10-C11 107°; C9-S10-C11-N12 -89°; hydrogen bond N20-H···N12 1.91 Å,0.0
2,C1-S2-C3-Cl4 65°; C6-C7-C8-C9 -177°; C7-C8-C9-S10 176°; C8-C9-S10-C11 62°; C9-S10-C11-N12 -73°,9.4
3,C1-S2-C3-Cl4 61°; C6-C7-C8-C9 76°; C7-C8-C9-S10 -176°; C8-C9-S10-C11 156°; C9-S10-C11-N12 -59°,14.2
4,C1-S2-C3-Cl4 66°; C6-C7-C8-C9 -29°; C7-C8-C9-S10 -164°; C8-C9-S10-C11 147°; C9-S10-C11-N12 -63°,17.3
5,C1-S2-C3-Cl4 61°; C6-C7-C8-C9 77°; C7-C8-C9-S10 -178°; C8-C9-S10-C11 180°; C9-S10-C11-N12 61°,18.5

CP(C)CN(C=O)CC(C)(C)C

conformer,shape,ΔE (kJ/mol)
1,C1-P2-C4-N5 -180°; P2-C4-N5-C6 98°; C4-N5-C6-O7 5°; C4-N5-C8-C9 -95°; N5-C8-C9-C10 176°,0.0
2,C1-P2-C4-N5 -76°; P2-C4-N5-C6 97°; C4-N5-C6-O7 -171°; C4-N5-C8-C9 -97°; N5-C8-C9-C10 179°,2.0
3,C1-P2-C4-N5 52°; P2-C4-N5-C6 89°; C4-N5-C6-O7 2°; C4-N5-C8-C9 -90°; N5-C8-C9-C10 59°,2.9
4,C1-P2-C4-N5 -112°; P2-C4-N5-C6 68°; C4-N5-C6-O7 -3°; C4-N5-C8-C9 84°; N5-C8-C9-C10 -65°,3.3
5,C1-P2-C4-N5 58°; P2-C4-N5-C6 -83°; C4-N5-C6-O7 173°; C4-N5-C8-C9 95°; N5-C8-C9-C10 -179°,5.8